**Computed tautomers (isolated molecules, 298.15 K, ±1.7 kJ/mol)**

tautomer A: tautomer B | ΔH (A to B) (kJ/mol) | ΔG (A to B) (kJ/mol)
- O=CC1CCCC(F)C1: OC=C1CCCC(F)C1 | 32.8 | 33.3